Computed tautomeric equilibria (isolated molecules, 298.15 K, ±0.018 eV)

tautomer A: tautomer B | ΔH (A to B) (eV) | ΔG (A to B) (eV) | B at equilibrium (%)
- CS(=O)C(C=O)CCO: CS(=O)C(=CO)CCO | 0.163 | 0.145 | <1
- CC(=O)Oc1ccc(F)nn1: C=C(O)Oc1ccc(F)nn1 | 0.914 | 0.961 | <1
- O=C(CC1CC1)NCc1ccccc1: OC(CC1CC1)=NCc1ccccc1 | 0.560 | 0.592 | <1
- O=C(CC1CC1)NCc1ccccc1: OC(=CC1CC1)NCc1ccccc1 | 0.975 | 0.999 | <1
- O=C(O)CC=CB(O)O: OB(O)C=CC=C(O)O | 0.875 | 0.816 | <1
- COc1ccc(S)[nH]1: COC1=NC(S)=CC1 | -0.004 | -0.018 | 67
- COc1ccc(S)[nH]1: COC1=CCC(=S)N1 | -0.110 | -0.082 | 96
- COc1ccc(S)[nH]1: COC1=CCC(S)=N1 | 0.175 | 0.201 | <1
- COc1ccc(S)[nH]1: COC1=NC(=S)CC1 | -0.318 | -0.305 | >99
- CSCOC(=S)CC1CCC1: CSCOC(S)=CC1CCC1 | 0.628 | 0.582 | <1